## Calculated geometry and vibrations (isolated molecules, Å, at the energy minimum)

### CC(C)/C=C\C=C/c1ccc(N)cc1, C13H17N

Vibrational wavenumbers, cm⁻¹: 19, 29, 39, 85, 121, 158, 204, 231, 253, 263, 283, 289, 350, 375, 384, 416, 429, 450, 504, 569, 585, 624, 648, 708, 730, 767, 786, 813, 831, 839, 843, 865, 931, 950, 959, 973, 976, 984, 1017, 1032, 1044, 1093, 1135, 1146, 1166, 1197, 1199, 1220, 1254, 1286, 1308, 1332, 1338, 1346, 1357, 1399, 1401, 1418, 1459, 1478, 1494, 1496, 1509, 1516, 1556, 1620, 1642, 1656, 1673, 1692, 3028, 3030, 3061, 3100, 3106, 3116, 3118, 3126, 3145, 3167, 3169, 3172, 3178, 3184, 3200, 3567, 3670
Zero-point energy: 705.1 kJ/mol
Entropy at 298.15 K (vibrations below 60 cm^-1 counted as 60): 497.3 J/(mol K)
Rotational constants (GHz): 2.004, 0.236, 0.222

31
CC(C)/C=C\C=C/c1ccc(N)cc1 C13H17N
C 1.1646 1.3155 1.1224
H 1.5922 -0.9083 -1.4977
H -2.6196 -2.2830 -3.3773
C -0.1434 1.8103 1.1553
H -1.3660 -2.2776 -4.6188
H -1.0036 4.2236 4.1672
H 3.0363 1.3171 2.1714
C 1.0379 -0.4369 -0.6962
C 1.5666 2.4322 3.2446
H 0.2964 -4.0937 -1.8041
H -0.1939 -4.2029 -3.5006
C 0.2520 2.9019 3.2766
H 0.4963 4.1264 4.8758
C 2.0111 1.6646 2.1803
N -0.2182 3.6288 4.3717
H 2.7297 0.6789 -0.2273
C 1.6884 0.5029 0.0193
H -0.7610 -0.6312 0.4943
H -0.8093 1.6114 0.3277
H -1.9866 -2.0694 -0.9030
C -1.0083 -1.7440 -1.2467
C -0.3073 -0.9255 -0.4437
C -1.6392 -1.8818 -3.6403
C -0.6051 -2.2777 -2.5875
H -1.4093 -4.2537 -2.2234
C -0.4645 -3.7982 -2.5250
H -1.6100 2.9613 2.2098
H -1.7279 -0.7992 -3.7182
C -0.5943 2.5867 2.2125
H 2.2400 2.6725 4.0574
H 0.3562 -1.8511 -2.8766

### CC(C)/C=C\C=C\c1ccc(N)cc1, C13H17N

Vibrational wavenumbers, cm⁻¹: 16, 19, 54, 65, 132, 162, 176, 231, 244, 265, 275, 281, 333, 358, 376, 395, 414, 456, 497, 550, 559, 625, 640, 657, 729, 777, 810, 824, 836, 840, 868, 876, 930, 949, 951, 968, 969, 975, 1010, 1031, 1077, 1093, 1135, 1146, 1183, 1196, 1199, 1238, 1271, 1292, 1311, 1322, 1342, 1345, 1353, 1360, 1399, 1416, 1446, 1473, 1494, 1496, 1508, 1516, 1557, 1624, 1654, 1658, 1671, 1692, 3027, 3029, 3058, 3099, 3106, 3115, 3118, 3125, 3134, 3151, 3168, 3170, 3176, 3184, 3194, 3566, 3669
Zero-point energy: 703.9 kJ/mol
Entropy at 298.15 K (vibrations below 60 cm^-1 counted as 60): 503.0 J/(mol K)
Rotational constants (GHz): 1.903, 0.219, 0.205

31
CC(C)/C=C\C=C\c1ccc(N)cc1 C13H17N
N 2.3709 -5.2544 -1.3388
H 0.3347 -4.2159 0.0075
H -3.5160 3.8743 0.2513
H -0.9194 4.0698 0.4605
C -2.1834 2.4118 1.1294
H -3.3671 2.3915 -0.6928
H 3.3474 -0.8415 -1.9453
C 0.0814 2.3120 -0.0396
H 3.3350 -5.4783 -1.5201
H 3.8419 -3.2297 -2.2391
C -3.4233 2.7889 0.3195
H -4.3268 2.4045 0.7937
H -0.5578 0.2574 0.3036
C -0.9550 2.9842 0.4900
H -1.4453 2.6297 3.1613
H 1.9832 -5.8558 -0.6312
C 2.1279 -3.8955 -1.1315
H 0.8967 2.8881 -0.4644
C 0.7233 -2.1295 -0.2610
C 2.6822 -1.5784 -1.5134
H -3.2064 2.5165 3.0402
C 0.9991 -3.4758 -0.4199
H -2.3819 4.0063 2.5792
C 1.3045 0.2870 -0.6744
H 2.0715 0.9330 -1.0914
C 2.9667 -2.9260 -1.6792
H -2.1083 1.3238 1.1548
C -2.3104 2.9174 2.5656
C 1.5571 -1.1449 -0.8067
H -0.1539 -1.8427 0.3023
C 0.2314 0.8723 -0.1100

### CC(C)/C=C/C=C\c1ccco1, C11H14O

Vibrational wavenumbers, cm⁻¹: 31, 44, 70, 98, 161, 176, 216, 229, 243, 270, 341, 392, 415, 486, 509, 604, 605, 678, 743, 761, 774, 822, 864, 872, 879, 900, 932, 941, 968, 970, 974, 1014, 1032, 1079, 1106, 1133, 1167, 1187, 1206, 1241, 1243, 1285, 1310, 1332, 1346, 1365, 1399, 1418, 1428, 1434, 1494, 1496, 1508, 1516, 1530, 1592, 1669, 1692, 3027, 3029, 3036, 3099, 3104, 3112, 3117, 3119, 3150, 3181, 3199, 3258, 3269, 3292
Zero-point energy: 581.3 kJ/mol
Entropy at 298.15 K (vibrations below 60 cm^-1 counted as 60): 460.0 J/(mol K)
Rotational constants (GHz): 2.290, 0.356, 0.330

26
CC(C)/C=C/C=C\c1ccco1 C11H14O
O -2.4517 -0.6897 0.3746
C 2.1136 1.3833 0.6913
H 3.6445 1.5078 2.2233
H -3.8663 -0.1647 1.7874
H 2.9884 -0.1190 1.9956
H -0.3366 0.1793 0.4027
H -5.4974 -1.8768 0.4209
C -0.0347 -1.0674 -1.3634
C 0.3804 -0.1174 -0.3503
C -3.6958 -0.7700 0.9170
C 1.6189 0.3990 -0.3216
H 2.8882 3.4088 0.7441
H 0.7220 -1.3291 -2.0944
H 1.2944 1.5983 1.3821
C -2.4313 -1.5211 -0.7090
H -3.9212 -2.8223 -1.6149
C 2.5345 2.6847 0.0100
H -1.3647 -2.3485 -2.3318
H 3.3467 2.4983 -0.6951
H 1.7052 3.1269 -0.5400
C 3.2814 0.7955 1.4822
C -1.2389 -1.6601 -1.5062
H 4.1100 0.5568 0.8130
H 2.3348 0.0944 -1.0831
C -3.6519 -2.1189 -0.8470
C -4.4726 -1.6282 0.2124

### CC(C)/C=C\C=C/c1ccco1, C11H14O

Vibrational wavenumbers, cm⁻¹: 22, 31, 56, 94, 156, 187, 231, 243, 251, 265, 352, 387, 418, 532, 541, 605, 661, 681, 745, 762, 770, 811, 829, 839, 880, 901, 930, 941, 950, 974, 978, 1016, 1029, 1045, 1106, 1134, 1164, 1187, 1199, 1240, 1242, 1291, 1319, 1338, 1342, 1399, 1403, 1418, 1430, 1457, 1494, 1496, 1508, 1516, 1532, 1589, 1661, 1685, 3028, 3030, 3063, 3100, 3107, 3116, 3118, 3128, 3168, 3187, 3215, 3258, 3269, 3292
Zero-point energy: 582.2 kJ/mol
Entropy at 298.15 K (vibrations below 60 cm^-1 counted as 60): 458.4 J/(mol K)
Rotational constants (GHz): 3.013, 0.336, 0.323

26
CC(C)/C=C\C=C/c1ccco1 C11H14O
H -2.3894 2.4307 1.2359
C -3.5339 0.1814 -1.1403
H 0.8422 0.5765 -0.9241
C 0.1141 -0.6328 0.7192
H -4.5280 0.0539 -0.7113
H 5.8165 -1.6031 0.1557
H -2.4977 0.0011 0.7215
H 1.1859 -1.9368 1.9430
O 2.8714 -0.3290 -0.4710
H -4.0539 1.9313 0.9047
C 2.5897 -1.1468 0.5858
C 4.7791 -1.3221 0.1349
C 3.7327 -1.7770 0.9910
C -3.0614 2.0485 0.4690
H -3.1285 2.7957 -0.3236
H -1.1788 1.6059 -1.5414
H -3.2004 -0.7783 -1.5325
C 4.2007 -0.4506 -0.7272
C -0.0431 0.3211 -0.3615
H 3.8054 -2.4797 1.8022
H 4.5759 0.1407 -1.5413
C 1.2512 -1.2496 1.1091
C -2.5574 0.7207 -0.0956
C -1.2036 0.9063 -0.7101
H -3.6158 0.8777 -1.9768
H -0.7728 -0.8858 1.2847

### CC(C)/C=C\C=C\c1ccco1, C11H14O

Vibrational wavenumbers, cm⁻¹: 22, 44, 60, 90, 169, 175, 231, 246, 251, 287, 350, 356, 378, 476, 527, 604, 638, 680, 745, 774, 777, 812, 841, 871, 879, 899, 931, 948, 951, 967, 975, 1011, 1032, 1076, 1106, 1134, 1179, 1188, 1197, 1231, 1273, 1294, 1298, 1321, 1343, 1352, 1399, 1416, 1427, 1444, 1494, 1496, 1508, 1516, 1529, 1596, 1673, 1690, 3028, 3029, 3061, 3100, 3106, 3117, 3118, 3126, 3152, 3169, 3189, 3258, 3268, 3292
Zero-point energy: 581.3 kJ/mol
Entropy at 298.15 K (vibrations below 60 cm^-1 counted as 60): 460.9 J/(mol K)
Rotational constants (GHz): 2.438, 0.332, 0.312

26
CC(C)/C=C\C=C\c1ccco1 C11H14O
C 1.2317 0.7794 1.4235
C 0.3783 0.0736 0.6565
H -3.5314 -1.3892 -1.9314
H -1.4667 -2.8223 0.9117
C -3.1373 -1.5445 -0.9269
C 2.3185 3.6706 -0.3181
C -0.2329 -1.1569 1.1146
O 1.6017 2.5213 -0.2010
C -1.0941 -1.9248 0.4257
C 2.7463 2.8232 1.6915
H -1.6170 -3.7962 -1.4817
C 1.8701 2.0086 1.0347
H 2.2098 4.1982 -1.2472
C -1.6169 -1.6958 -0.9595
H 3.1314 2.6612 2.6826
H 1.4799 0.4265 2.4174
H -3.4358 -0.7024 -0.3042
H -0.1334 -2.9533 -1.9305
H -1.6100 -2.7139 -2.8746
C -1.2163 -2.8574 -1.8681
H 3.6900 4.7422 0.9819
H -3.5995 -2.4458 -0.5204
H 0.0418 -1.4732 2.1152
H -1.1887 -0.7783 -1.3652
C 3.0371 3.9062 0.8067
H 0.1436 0.4430 -0.3331

### CC(C)/C=C/C=C/c1cccs1, C11H14S

Vibrational wavenumbers, cm⁻¹: 29, 50, 57, 73, 159, 172, 204, 230, 234, 264, 333, 339, 376, 440, 492, 514, 519, 585, 646, 702, 704, 767, 810, 843, 864, 873, 884, 913, 931, 950, 968, 974, 1008, 1063, 1098, 1133, 1134, 1177, 1204, 1234, 1239, 1270, 1310, 1322, 1328, 1345, 1372, 1400, 1405, 1418, 1474, 1494, 1496, 1508, 1516, 1559, 1664, 1697, 3028, 3030, 3034, 3100, 3106, 3116, 3117, 3119, 3134, 3141, 3150, 3209, 3226, 3255
Zero-point energy: 571.4 kJ/mol
Entropy at 298.15 K (vibrations below 60 cm^-1 counted as 60): 474.7 J/(mol K)
Rotational constants (GHz): 2.929, 0.242, 0.235

26
CC(C)/C=C/C=C/c1cccs1 C11H14S
H 1.3679 -3.2247 -1.9729
C -3.3681 2.8163 0.3878
H -0.6582 -0.1641 1.2364
H 2.5073 -1.0091 -2.0226
H 1.2655 -1.5966 0.7229
H -3.3041 3.3413 -0.5536
H 2.2973 -3.6735 -0.5420
H 4.6705 -1.7527 -1.0132
H 3.8693 -1.9500 0.5452
C 2.3095 -3.0670 -1.4493
C 2.5088 -1.5932 -1.0985
C -0.5447 0.3327 0.2775
C 0.5363 -0.1197 -0.5707
C 1.3858 -1.1030 -0.2395
C 3.8492 -1.3931 -0.3932
H 3.1219 -3.4264 -2.0813
H -1.2701 1.8048 -1.0297
H 4.0217 -0.3424 -0.1649
C -4.1984 2.2687 2.4751
C -1.3941 1.3182 -0.0678
H -5.1166 3.8246 1.2978
S -2.8763 1.1928 2.2969
C -2.4928 1.8147 0.7325
C -4.3442 3.0768 1.3847
H 0.6497 0.3777 -1.5296
H -4.7930 2.2471 3.3722